Calculated enthalpies of isomers (gas phase, 298.15 K):

C14H19BrN4O2S (±0.014 eV)

isomer: relative enthalpy (eV)
- CS(=O)(=O)[C@@H]1C[C@@H](/C=N/c2ccnnc2)[C@@H]2[C@H](Br)CN[C@H]2C1: 0.021
- CS(=O)(=O)[C@@H]1C[C@@H](/C=N/c2ccnnc2)[C@@H]2[C@H](C1)NC[C@@H]2Br: 0.008
- CS(=O)(=O)[C@@H]1C[C@@H](/C=N/c2ccnnc2)[C@@H]2[C@H](Br)CN[C@@H]2C1: 0.005
- CS(=O)(=O)[C@@H]1C[C@@H](/C=N/c2ccnnc2)[C@@H]2[C@@H](Br)CN[C@@H]2C1: 0.000

C10H16F4N4O2 (±0.013 eV)

- CO[C@@]12[C@H](/C=N/O)NCN[C@@H](F)[C@H]1CCN2C(F)(F)F: 0.105
- CO[C@@]12[C@@H](/C=N/O)NCN[C@@H](F)[C@@H]1CCN2C(F)(F)F: 0.066
- CO[C@@]12[C@@H](/C=N/O)NCN[C@H](F)[C@@H]1CCN2C(F)(F)F: 0.047
- CO[C@@]12[C@@H](/C=N\O)NCN[C@@H](F)[C@@H]1CCN2C(F)(F)F: 0.000

C6H7FN4O2 (±0.02 eV)

- Cc1nnc(F)c(OC/C=N\O)n1: 4.516
- C=C(F)O/N=C(/CO)c1ncn[nH]1: 4.294
- Cc1nc(F)[nH]c1C(=O)NC(N)=O: 0.000

C10H13N2P (±0.02 eV)

- CN(C)C[P@@H]c1ccc(C#N)cc1: 0.510
- CN(C)[P@@H]Cc1ccc(C#N)cc1: 0.000

C8H15N3 (±0.009 eV)

- C1CN[C@@]23CNN[C@H]2C[C@@H]3C1: 2.914
- C1CN[C@@]23CNN[C@H]2C[C@H]3C1: 1.175
- C1CN[C@@]23CNN[C@@H]2C[C@@H]3C1: 0.328
- C1CN[C@@]23CNN[C@@H]2C[C@H]3C1: 0.000

C6H11FNOP (±0.009 eV)

- CP(C)/C=N\C(=O)CCF: 0.052
- CP(C)/C=N/C(=O)CCF: 0.000